Computed bond lengths and angles (gas phase, atoms numbered as in the SMILES, hydrogens last):

C#CC[C@@H]1CC[C@@H]([SiH3])C1=O:

bond: length (Å)
C1#C2: 1.205
C2-C3: 1.461
C3-C4: 1.522
C4-C5: 1.525
C5-C6: 1.535
C6-C7: 1.540
C7-Si8: 1.878
C7-C9: 1.519
C9=O10: 1.208
C9-C4: 1.524

angle: value (degrees)
C1-C2-C3: 178.6
C2-C3-C4: 112.2
C3-C4-C5: 117.1
C3-C4-C9: 112.0
C5-C4-C9: 103.1
C4-C5-C6: 103.4
C5-C6-C7: 104.6
C6-C7-Si8: 115.1
C6-C7-C9: 104.6
Si8-C7-C9: 111.8
C7-C9-O10: 125.9
C7-C9-C4: 108.9
O10-C9-C4: 125.2

C#CC[C@@H]1CC[C@H]([SiH3])C1=O:

bond: length (Å)
C1#C2: 1.205
C2-C3: 1.462
C3-C4: 1.527
C4-C5: 1.525
C5-C6: 1.535
C6-C7: 1.540
C7-Si8: 1.888
C7-C9: 1.512
C9=O10: 1.208
C9-C4: 1.528

angle: value (degrees)
C1-C2-C3: 178.4
C2-C3-C4: 112.5
C3-C4-C5: 117.6
C3-C4-C9: 112.4
C5-C4-C9: 104.0
C4-C5-C6: 103.9
C5-C6-C7: 103.9
C6-C7-Si8: 112.6
C6-C7-C9: 104.5
Si8-C7-C9: 110.6
C7-C9-O10: 126.3
C7-C9-C4: 109.1
O10-C9-C4: 124.6

NC(=O)[C@@H](N)C(=O)NCc1ccncc1:

bond: length (Å)
N1-C2: 1.346
C2=O3: 1.217
C2-C4: 1.541
C4-N5: 1.450
C4-C6: 1.532
C6=O7: 1.229
C6-N8: 1.337
N8-C9: 1.448
C9-C10: 1.507
C10:C11: 1.394
C11:C12: 1.387
C12:N13: 1.338
N13:C14: 1.333
C14:C15: 1.392
C15:C10: 1.388

angle: value (degrees)
N1-C2-O3: 124.6
N1-C2-C4: 115.1
O3-C2-C4: 120.3
C2-C4-N5: 109.7
C2-C4-C6: 110.2
N5-C4-C6: 112.9
C4-C6-O7: 121.0
C4-C6-N8: 114.4
O7-C6-N8: 124.6
C6-N8-C9: 122.5
N8-C9-C10: 112.2
C9-C10-C11: 120.6
C9-C10-C15: 121.7
C11-C10-C15: 117.7

C#CCOC(=O)NCC(C)C:

bond: length (Å)
C1#C2: 1.204
C2-C3: 1.457
C3-O4: 1.431
O4-C5: 1.357
C5=O6: 1.210
C5-N7: 1.350
N7-C8: 1.448
C8-C9: 1.526
C9-C10: 1.522
C9-C11: 1.522

angle: value (degrees)
C1-C2-C3: 178.5
C2-C3-O4: 107.9
C3-O4-C5: 113.1
O4-C5-O6: 123.9
O4-C5-N7: 110.3
O6-C5-N7: 125.8
C5-N7-C8: 120.8
N7-C8-C9: 114.1
C8-C9-C10: 109.3
C8-C9-C11: 111.4
C10-C9-C11: 111.0

CC(C)COC(=O)NCCl:

bond: length (Å)
C1-C2: 1.522
C2-C3: 1.523
C2-C4: 1.517
C4-O5: 1.439
O5-C6: 1.342
C6=O7: 1.205
C6-N8: 1.373
N8-C9: 1.413
C9-Cl10: 1.811

angle: value (degrees)
C1-C2-C3: 111.3
C1-C2-C4: 111.3
C3-C2-C4: 108.7
C2-C4-O5: 112.0
C4-O5-C6: 114.9
O5-C6-O7: 125.8
O5-C6-N8: 109.6
O7-C6-N8: 124.6
C6-N8-C9: 119.3
N8-C9-Cl10: 113.1

S[C@@H]1CCC[C@H](Cl)N1:

bond: length (Å)
S1-C2: 1.842
C2-C3: 1.524
C3-C4: 1.521
C4-C5: 1.521
C5-C6: 1.514
C6-Cl7: 1.885
C6-N8: 1.405
N8-C2: 1.448

angle: value (degrees)
S1-C2-C3: 113.5
S1-C2-N8: 115.5
C3-C2-N8: 110.3
C2-C3-C4: 111.7
C3-C4-C5: 109.2
C4-C5-C6: 111.0
C5-C6-Cl7: 107.1
C5-C6-N8: 112.8
Cl7-C6-N8: 114.2
C6-N8-C2: 120.6